Reaction enthalpies from bond strengths (computed, gas phase, 298.15 K, bond dissociation enthalpies in kJ/mol, machine-learned potential, ±3 kJ/mol):

C=Cc1cccc2ccc(Cl)cc12 + Cl → Clc1ccc2cccc(Cl)c2c1 + C=C; broken C-C in C=Cc1cccc2ccc(Cl)cc12 481.7, Cl-H in Cl 431.1; formed C-Cl in Clc1ccc2cccc(Cl)c2c1 406.4, C-H in C=C 462.1; ΔH 912.8 - 868.5 = 44.3 kJ/mol

C=Cc1cccc2ccc(F)cc12 + ClCl → Cl + C=Cc1c(Cl)ccc2ccc(F)cc12; broken H-C in C=Cc1cccc2ccc(F)cc12 471.8, Cl-Cl in ClCl 242.0; formed H-Cl in Cl 431.1, C-Cl in C=Cc1c(Cl)ccc2ccc(F)cc12 399.5; ΔH 713.8 - 830.6 = -116.8 kJ/mol

C=Cc1cccc2ccc([N+](=O)[O-])cc12 + Br → C=CBr + O=[N+]([O-])c1ccc2ccccc2c1; broken C-C in C=Cc1cccc2ccc([N+](=O)[O-])cc12 483.5, Br-H in Br 364.7; formed C-Br in C=CBr 333.9, C-H in O=[N+]([O-])c1ccc2ccccc2c1 475.7; ΔH 848.2 - 809.6 = 38.6 kJ/mol